# Computed conformers of N#C[C@@](O)(C[C@@H]1CO1)C(=O)O (gas phase, atoms numbered as in the SMILES, hydrogens last, from a machine-learned potential, ±0.4 kJ/mol)

| conformer | shape | ΔE (kJ/mol) |
| --- | --- | --- |
| 1 | C2-C3-O4-H12 -101°; C2-C3-C5-C6 33°; C3-C5-C6-C7 132°; C2-C3-C9-O10 106°; C3-C9-O11-H18 -4°; hydrogen bond O4-H···O10 1.95 Å; hydrogen bond O11-H···O8 1.68 Å | 0.0 |
| 2 | C2-C3-O4-H12 144°; C2-C3-C5-C6 179°; C3-C5-C6-C7 129°; C2-C3-C9-O10 -74°; C3-C9-O11-H18 2°; hydrogen bond O4-H···O8 1.88 Å; hydrogen bond O11-H···O4 1.93 Å | 3.4 |
| 3 | C2-C3-O4-H12 -96°; C2-C3-C5-C6 171°; C3-C5-C6-C7 43°; C2-C3-C9-O10 104°; C3-C9-O11-H18 179°; hydrogen bond O4-H···O10 2.05 Å | 5.1 |
| 4 | C2-C3-O4-H12 -102°; C2-C3-C5-C6 -62°; C3-C5-C6-C7 -93°; C2-C3-C9-O10 114°; C3-C9-O11-H18 178°; hydrogen bond O4-H···O10 2.05 Å | 7.3 |
| 5 | C2-C3-O4-H12 -137°; C2-C3-C5-C6 63°; C3-C5-C6-C7 152°; C2-C3-C9-O10 142°; C3-C9-O11-H18 -173°; hydrogen bond O4-H···O10 2.06 Å | 7.4 |

18
N#C[C@@](O)(C[C@@H]1CO1)C(=O)O conformer 1, 0.0 kJ/mol
N 2.92 0.23 -0.35
C 1.90 0.56 0.07
C 0.56 0.98 0.56
O 0.54 2.35 0.80
C -0.51 0.66 -0.49
C -0.24 -0.57 -1.32
C -1.28 -1.58 -1.53
O -0.20 -1.82 -0.61
C 0.31 0.26 1.92
O 0.38 0.91 2.93
O 0.02 -1.02 1.92
H 0.64 2.45 1.76
H -1.48 0.58 0.01
H -0.55 1.52 -1.15
H 0.55 -0.48 -2.05
H -2.25 -1.44 -1.07
H -1.24 -2.21 -2.41
H -0.07 -1.39 1.01

18
N#C[C@@](O)(C[C@@H]1CO1)C(=O)O conformer 2, 3.4 kJ/mol
N -1.89 2.93 -0.95
C -1.48 1.91 -0.59
C -0.92 0.63 -0.14
O -1.46 -0.39 -0.94
C 0.61 0.69 -0.22
C 1.23 -0.59 0.27
C 2.23 -1.30 -0.53
O 0.87 -1.76 -0.50
C -1.35 0.43 1.34
O -0.85 1.04 2.24
O -2.30 -0.49 1.51
H -0.77 -1.06 -1.08
H 0.88 0.87 -1.26
H 0.96 1.52 0.38
H 1.21 -0.76 1.34
H 2.54 -0.87 -1.47
H 2.93 -1.96 -0.04
H -2.49 -0.86 0.63

18
N#C[C@@](O)(C[C@@H]1CO1)C(=O)O conformer 3, 5.1 kJ/mol
N -0.93 -3.14 -1.40
C -0.59 -2.20 -0.82
C -0.15 -1.00 -0.07
O 0.74 -1.36 0.95
C 0.53 -0.06 -1.07
C 0.86 1.31 -0.53
C 1.46 1.58 0.78
O 0.06 1.81 0.54
C -1.41 -0.40 0.58
O -1.63 -0.53 1.75
O -2.22 0.16 -0.31
H 0.21 -1.44 1.75
H 1.43 -0.55 -1.42
H -0.14 0.05 -1.92
H 1.05 2.05 -1.31
H 1.67 0.75 1.43
H 2.04 2.48 0.91
H -2.99 0.49 0.17

18
N#C[C@@](O)(C[C@@H]1CO1)C(=O)O conformer 4, 7.3 kJ/mol
N -0.58 2.30 1.86
C -0.48 1.62 0.93
C -0.34 0.74 -0.25
O 0.80 1.07 -0.98
C -0.26 -0.73 0.20
C 0.96 -0.98 1.05
C 2.21 -1.43 0.46
O 1.34 -2.35 1.15
C -1.57 0.96 -1.14
O -1.49 1.45 -2.23
O -2.70 0.56 -0.56
H 0.50 1.58 -1.75
H -1.16 -0.98 0.75
H -0.20 -1.35 -0.69
H 1.00 -0.43 1.99
H 2.26 -1.58 -0.61
H 3.14 -1.23 0.97
H -3.43 0.76 -1.17